Geometry, calculated (isolated molecules, Å, at the energy minimum):

22
C7H11NO2S
C 0.744 -1.234 0.553
C 2.637 0.030 -0.429
H 0.365 -1.571 1.518
H -1.181 -2.089 -1.157
C 2.068 -0.507 0.806
N 3.035 0.466 -1.424
H 2.790 -1.190 1.252
C -1.506 -1.222 -0.573
C -0.143 2.329 0.217
H 0.931 2.170 0.145
C -2.485 -0.454 -1.415
C -0.311 -0.387 -0.142
H -2.043 -1.628 0.291
H 1.907 0.309 1.510
H 0.928 -2.115 -0.065
H -0.357 3.196 0.837
S -0.933 0.928 1.013
O -2.333 0.703 -1.727
H -0.588 2.444 -0.769
H 0.108 0.118 -1.013
O -0.257 0.718 2.323
H -3.374 -1.013 -1.752
SMILES: C[S@](=O)[C@H](CC=O)CCC#N

22
C7H11NO2S
H -2.799 1.479 -1.698
H -2.091 -0.110 -1.933
O 1.332 -0.594 -2.048
H -1.084 2.082 -0.046
H 2.053 0.704 -0.130
H 0.594 -2.462 0.883
H 2.573 0.905 2.330
H -0.614 -0.223 0.887
S 0.333 -1.143 -1.093
C 1.231 0.866 0.578
C 1.221 -2.222 0.027
O 1.094 -0.422 2.604
C -0.047 0.221 0.065
N -3.662 -0.261 0.779
C 1.666 0.410 1.943
H 1.120 1.953 0.632
C -0.898 1.231 -0.703
C -2.239 0.686 -1.205
H -0.330 1.595 -1.561
H 1.458 -3.116 -0.543
C -3.052 0.156 -0.110
H 2.141 -1.735 0.342
SMILES: C[S@](=O)[C@@H](CC=O)CCC#N

24
C7H12O4S
H -0.061 1.527 2.859
O -0.819 -2.044 -3.275
C 1.043 1.055 0.271
H 0.433 -3.934 -3.199
H 1.620 0.885 -0.643
H 2.307 2.799 0.751
C -1.076 1.175 2.695
O 0.367 3.301 0.811
C 0.136 -1.552 -1.114
O 0.043 -1.108 2.040
H -0.364 0.321 -2.031
S -1.046 -0.213 1.561
H -1.706 -0.458 -1.234
O 0.641 -3.482 -2.372
H -1.703 1.970 2.297
C -0.641 -0.243 -1.139
C -0.411 0.653 0.078
H 1.210 -1.389 -1.014
C 1.251 2.496 0.642
C -0.089 -2.348 -2.368
H -1.488 0.791 3.626
H 1.521 0.426 1.033
H -0.137 -2.175 -0.262
H -1.032 1.547 -0.014
SMILES: C[S@](=O)[C@@H](CC=O)CCC(=O)O

28
C11H13FO2S
H -2.731 -0.226 -0.110
H 1.409 0.843 -2.096
H -1.702 2.409 3.974
O -2.572 1.047 2.785
C 1.044 -1.818 -0.048
C 1.345 -0.191 -1.786
C 1.086 0.615 0.594
C -0.319 0.848 1.144
C -2.111 0.259 -0.862
H -2.730 0.623 -1.679
C 1.393 -1.205 -2.737
S -1.375 1.712 -0.105
H 1.728 0.362 1.442
C -0.313 1.731 2.381
O -0.451 2.329 -1.095
H -1.340 -0.410 -1.236
H 1.525 -0.992 -3.787
H 0.913 -2.063 0.999
C 1.258 -2.514 -2.314
C 1.168 -0.483 -0.435
H 0.445 1.395 3.097
H -0.816 -0.094 1.375
H 1.454 1.548 0.166
H -0.047 2.765 2.134
C 1.084 -2.846 -0.983
H 0.989 -3.882 -0.695
C -1.633 1.736 3.103
F 1.299 -3.500 -3.227
SMILES: C[S@](=O)[C@H](CC=O)Cc1ccc(F)cc1

28
C11H13FO2S
S 2.494 1.630 0.349
H 2.786 1.837 -2.007
H 0.508 0.810 2.122
O 0.013 1.448 -2.612
C 2.651 2.540 -1.188
C 0.493 0.350 -2.458
H -4.119 0.045 0.773
H -2.200 -3.735 1.246
H 1.309 -0.649 1.563
H 0.004 -2.594 1.445
H 0.548 -0.357 -3.304
H -1.927 1.194 0.971
C -2.120 -2.660 1.185
H 1.770 3.156 -1.348
C -1.974 0.114 1.030
H 0.514 -1.110 -0.959
C -3.207 -0.514 0.918
C 1.041 -0.172 -1.162
C -0.894 -2.010 1.294
O 3.543 0.577 0.322
C 0.911 0.784 0.012
H 3.541 3.156 -1.085
H 0.194 1.574 -0.219
C -0.802 -0.622 1.219
C -3.254 -1.896 0.998
F -4.443 -2.510 0.889
C 0.530 0.074 1.316
H 2.090 -0.460 -1.309
SMILES: C[S@](=O)[C@@H](CC=O)Cc1ccc(F)cc1

30
C11H15NO2S
H 0.919 1.643 -0.220
C -0.328 -0.510 -1.179
C -3.458 0.293 -1.872
O -1.560 3.350 0.218
H 0.521 2.198 -1.828
S -2.056 1.304 -2.357
C 0.516 -0.928 -0.004
H 0.215 -1.890 3.247
H 2.427 -1.916 4.210
C -0.955 0.866 -0.957
H -3.869 0.691 -0.945
C 2.687 -1.311 1.012
C 1.906 -0.959 -0.083
C -0.452 3.237 -0.248
C -0.071 -1.269 1.215
H 0.268 -0.482 -2.090
C 2.090 -1.644 2.228
H -1.151 -1.259 1.309
N 2.864 -2.058 3.315
H 3.765 -1.334 0.922
H -1.583 0.878 -0.065
H 0.249 4.090 -0.234
O -1.464 0.685 -3.572
C 0.084 1.968 -0.850
H -4.188 0.380 -2.672
H -1.114 -1.247 -1.349
H -3.154 -0.745 -1.759
H 2.391 -0.706 -1.017
C 0.696 -1.623 2.314
H 3.806 -1.704 3.310
SMILES: C[S@](=O)[C@H](CC=O)Cc1ccc(N)cc1